Bond dissociation enthalpies of O=[N+]([O-])c1cocc1O (calculated, gas phase, 298.15 K, machine-learned potential, ±2 kJ/mol)

bond  radicals formed               bond dissociation enthalpy (kJ/mol)
C-H   O=[N+]([O-])c1co[c]c1O + [H]  513.6
C-H   O=[N+]([O-])c1[c]occ1O + [H]  509.1
C-O   O=[N+]([O-])c1[c]coc1 + [OH]  497.9
O-H   [O]c1cocc1[N+](=O)[O-] + [H]  379.4
C-N   O=[N+][O-] + Oc1[c]coc1       339.7